## Electron affinities of radicals (calculated, gas phase, 298.15 K, ±0.5 kcal/mol)

{"radical": "[CH2]C(=O)C1CC(=O)N1", "anion": "[CH2-]C(=O)C1CC(=O)N1", "electron_affinity_kcal_per_mol": 55.5}
{"radical": "CC(=O)[C]1CC(=O)N1", "anion": "CC(=O)[C-]1CC(=O)N1", "electron_affinity_kcal_per_mol": 39.0}
{"radical": "CC(=O)C1[CH]C(=O)N1", "anion": "CC(=O)C1[CH-]C(=O)N1", "electron_affinity_kcal_per_mol": 51.3}
{"radical": "CC(=O)C1CC(=O)[N]1", "anion": "CC(=O)C1CC(=O)[N-]1", "electron_affinity_kcal_per_mol": 73.3}